## Heats of reaction (calculated, isolated molecules, 298.15 K, ±0.8 kcal/mol)

reaction,reaction enthalpy (kcal/mol),Gibbs energy of reaction (kcal/mol),log10 K
CP(C)c1c[nH]c2ccccc12 + O[N+](=O)[O-] (nitric acid) → CP(C)c1c([N+](=O)[O-])[nH]c2ccccc12 + O (water),-27.8,-25.9,19.0
CS(=O)(=O)c1c[nH]c2ccccc12 + O[N+](=O)[O-] (nitric acid) → CS(=O)(=O)c1c([N+](=O)[O-])[nH]c2ccccc12 + O (water),-22.5,-20.5,15.0
CS(=O)c1c[nH]c2ccccc12 + ClCl (chlorine) → CS(=O)c1c(Cl)[nH]c2ccccc12 + Cl (hydrogen chloride),-26.0,-25.7,18.8
CSc1c[nH]c2ccccc12 + O[N+](=O)[O-] (nitric acid) → CSc1c([N+](=O)[O-])[nH]c2ccccc12 + O (water),-27.9,-26.0,19.1
Cc1c[nH]c2ccccc12 + ClCl (chlorine) → Cc1c[nH]c2ccc(Cl)cc12 + Cl (hydrogen chloride),-29.5,-29.1,21.3
Cc1ccc(-c2c[nH]c3ccccc23)cc1 + O[N+](=O)[O-] (nitric acid) → Cc1ccc(-c2c([N+](=O)[O-])[nH]c3ccccc23)cc1 + O (water),-28.6,-27.0,19.8
ClCc1c[nH]c2ccccc12 + ClCl (chlorine) → ClCc1c(Cl)[nH]c2ccccc12 + Cl (hydrogen chloride),-27.9,-27.5,20.2
Clc1ccc(-c2c[nH]c3ccccc23)cc1 + ClCl (chlorine) → Clc1ccc(-c2c[nH]c3ccc(Cl)cc23)cc1 + Cl (hydrogen chloride),-29.3,-28.7,21.0